## Geometry, computed (isolated molecules, Å, at the energy minimum)

20
C5H9N4OP
C -0.4367 -2.6949 -0.5774
H 1.1033 2.6986 -1.5384
H -0.9653 -2.4767 -1.5041
O 3.0878 2.4979 1.9846
C -0.2240 0.0670 -0.4496
H -0.8320 -3.6100 -0.1370
N -0.7970 0.2868 -1.6774
C -2.4571 -1.1783 0.6216
C 1.5602 1.3606 0.8893
H 1.5617 0.6853 1.7383
N 0.5936 1.8572 -1.3301
H -2.8839 -2.0650 1.0898
P -0.6280 -1.3309 0.6359
C 0.6789 1.0863 -0.2244
H 3.5992 3.2949 1.8277
N 2.3125 2.3929 0.8347
H -2.8373 -1.0814 -0.3943
N -0.2993 1.3666 -2.2011
H -2.7561 -0.3081 1.2033
H 0.6195 -2.8486 -0.7915
SMILES: CP(C)c1nn[nH]c1/C=N/O